**Proton affinity by substituent (computed, isolated molecules, 298.15 K, from a machine-learned potential, ±2 kJ/mol)**

{"substituent": "fluoro", "molecule": "CC(C)(C)c1nccc(F)n1", "product": "CC(C)(C)c1nc(F)cc[nH+]1", "proton_affinity_kj_per_mol": 914}
{"substituent": "benzyl", "molecule": "CC(C)(C)c1nccc(Cc2ccccc2)n1", "product": "CC(C)(C)c1nc(Cc2ccccc2)cc[nH+]1", "proton_affinity_kj_per_mol": 955}
{"substituent": "methylthio", "molecule": "CSc1ccnc(C(C)(C)C)n1", "product": "CSc1cc[nH+]c(C(C)(C)C)n1", "proton_affinity_kj_per_mol": 958}
{"substituent": "methoxycarbonyl", "molecule": "COC(=O)c1ccnc(C(C)(C)C)n1", "product": "COC(=O)c1cc[nH+]c(C(C)(C)C)n1", "proton_affinity_kj_per_mol": 923}
{"substituent": "carboxy", "molecule": "CC(C)(C)c1nccc(C(=O)O)n1", "product": "CC(C)(C)c1nc(C(=O)O)cc[nH+]1", "proton_affinity_kj_per_mol": 895}
{"substituent": "bromo", "molecule": "CC(C)(C)c1nccc(Br)n1", "product": "CC(C)(C)c1nc(Br)cc[nH+]1", "proton_affinity_kj_per_mol": 919}
{"substituent": "vinyl", "molecule": "C=Cc1ccnc(C(C)(C)C)n1", "product": "C=Cc1cc[nH+]c(C(C)(C)C)n1", "proton_affinity_kj_per_mol": 950}
{"substituent": "hydroxy", "molecule": "CC(C)(C)c1nccc(O)n1", "product": "CC(C)(C)c1nc(O)cc[nH+]1", "proton_affinity_kj_per_mol": 945}
{"substituent": "H", "molecule": "CC(C)(C)c1ncccn1", "product": "CC(C)(C)c1nccc[nH+]1", "proton_affinity_kj_per_mol": 930}
{"substituent": "ethyl", "molecule": "CCc1ccnc(C(C)(C)C)n1", "product": "CCc1cc[nH+]c(C(C)(C)C)n1", "proton_affinity_kj_per_mol": 949}
{"substituent": "methylsulfonyl", "molecule": "CC(C)(C)c1nccc(S(C)(=O)=O)n1", "product": "CC(C)(C)c1nc(S(C)(=O)=O)cc[nH+]1", "proton_affinity_kj_per_mol": 897}
{"substituent": "cyclopropyl", "molecule": "CC(C)(C)c1nccc(C2CC2)n1", "product": "CC(C)(C)c1nc(C2CC2)cc[nH+]1", "proton_affinity_kj_per_mol": 955}
{"substituent": "acetoxy", "molecule": "CC(=O)Oc1ccnc(C(C)(C)C)n1", "product": "CC(=O)Oc1cc[nH+]c(C(C)(C)C)n1", "proton_affinity_kj_per_mol": 943}
{"substituent": "acetyl", "molecule": "CC(=O)c1ccnc(C(C)(C)C)n1", "product": "CC(=O)c1cc[nH+]c(C(C)(C)C)n1", "proton_affinity_kj_per_mol": 918}
{"substituent": "aminomethyl", "molecule": "CC(C)(C)c1nccc(CN)n1", "product": "CC(C)(C)c1nc(CN)cc[nH+]1", "proton_affinity_kj_per_mol": 956}
{"substituent": "ethynyl", "molecule": "C#Cc1ccnc(C(C)(C)C)n1", "product": "C#Cc1cc[nH+]c(C(C)(C)C)n1", "proton_affinity_kj_per_mol": 926}
{"substituent": "chloro", "molecule": "CC(C)(C)c1nccc(Cl)n1", "product": "CC(C)(C)c1nc(Cl)cc[nH+]1", "proton_affinity_kj_per_mol": 918}
{"substituent": "nitro", "molecule": "CC(C)(C)c1nccc([N+](=O)[O-])n1", "product": "CC(C)(C)c1nc([N+](=O)[O-])cc[nH+]1", "proton_affinity_kj_per_mol": 879}
{"substituent": "amino", "molecule": "CC(C)(C)c1nccc(N)n1", "product": "CC(C)(C)c1nc(N)cc[nH+]1", "proton_affinity_kj_per_mol": 981}
{"substituent": "hydroxymethyl", "molecule": "CC(C)(C)c1nccc(CO)n1", "product": "CC(C)(C)c1nc(CO)cc[nH+]1", "proton_affinity_kj_per_mol": 941}
{"substituent": "tert-butyl", "molecule": "CC(C)(C)c1ccnc(C(C)(C)C)n1", "product": "CC(C)(C)c1cc[nH+]c(C(C)(C)C)n1", "proton_affinity_kj_per_mol": 958}
{"substituent": "phenyl", "molecule": "CC(C)(C)c1nccc(-c2ccccc2)n1", "product": "CC(C)(C)c1nc(-c2ccccc2)cc[nH+]1", "proton_affinity_kj_per_mol": 958}
{"substituent": "cyano", "molecule": "CC(C)(C)c1nccc(C#N)n1", "product": "CC(C)(C)c1nc(C#N)cc[nH+]1", "proton_affinity_kj_per_mol": 885}
{"substituent": "acetamido", "molecule": "CC(=O)Nc1ccnc(C(C)(C)C)n1", "product": "CC(=O)Nc1cc[nH+]c(C(C)(C)C)n1", "proton_affinity_kj_per_mol": 963}
{"substituent": "mercapto", "molecule": "CC(C)(C)c1nccc(S)n1", "product": "CC(C)(C)c1nc(S)cc[nH+]1", "proton_affinity_kj_per_mol": 942}
{"substituent": "isopropyl", "molecule": "CC(C)c1ccnc(C(C)(C)C)n1", "product": "CC(C)c1cc[nH+]c(C(C)(C)C)n1", "proton_affinity_kj_per_mol": 951}
{"substituent": "trifluoromethyl", "molecule": "CC(C)(C)c1nccc(C(F)(F)F)n1", "product": "CC(C)(C)c1nc(C(F)(F)F)cc[nH+]1", "proton_affinity_kj_per_mol": 895}
{"substituent": "carbamoyl", "molecule": "CC(C)(C)c1nccc(C(N)=O)n1", "product": "CC(C)(C)c1nc(C(N)=O)cc[nH+]1", "proton_affinity_kj_per_mol": 911}
{"substituent": "methoxy", "molecule": "COc1ccnc(C(C)(C)C)n1", "product": "COc1cc[nH+]c(C(C)(C)C)n1", "proton_affinity_kj_per_mol": 959}
{"substituent": "formyl", "molecule": "CC(C)(C)c1nccc(C=O)n1", "product": "CC(C)(C)c1nc(C=O)cc[nH+]1", "proton_affinity_kj_per_mol": 907}
{"substituent": "dimethylamino", "molecule": "CN(C)c1ccnc(C(C)(C)C)n1", "product": "CN(C)c1cc[nH+]c(C(C)(C)C)n1", "proton_affinity_kj_per_mol": 1004}